Calculated positions (Å), a relaxed molecule. Atoms in the order of the SMILES, hydrogens last

{"atoms": ["C", "C", "C", "C", "C", "O", "C", "N", "C", "C", "F", "H", "H", "H", "H", "H", "H", "H", "H", "H", "H", "H", "H", "H", "H", "H", "H"],
 "positions": [[2.144, 0.976, -1.971], [1.434, 0.139, -0.911], [1.024, -1.205, -1.505], [2.362, -0.077, 0.282], [0.203, 0.92, -0.48], [-0.489, 0.172, 0.528], [-1.608, 0.738, 1.011], [-2.006, 1.873, 0.605], [-2.24, -0.152, 2.046], [-2.585, -1.519, 1.503], [-3.535, -1.392, 0.499], [1.495, 1.157, -2.828], [2.453, 1.941, -1.568], [3.036, 0.458, -2.326], [0.368, -1.067, -2.366], [1.905, -1.757, -1.837], [0.498, -1.813, -0.771], [2.645, 0.877, 0.728], [1.881, -0.682, 1.048], [3.273, -0.585, -0.036], [0.478, 1.894, -0.07], [-0.475, 1.089, -1.318], [-2.869, 2.123, 1.075], [-1.534, -0.284, 2.868], [-3.137, 0.326, 2.438], [-3.012, -2.15, 2.282], [-1.711, -2.003, 1.073]]}

Bonds of each atom but hydrogen, with their lengths:
C1: C2 1.526, H12 1.090, H13 1.090, H14 1.091
C2: C1 1.526, C3 1.526, C4 1.527, C5 1.520
C3: C2 1.526, H15 1.091, H16 1.091, H17 1.089
C4: C2 1.527, H18 1.090, H19 1.088, H20 1.090
C5: C2 1.520, O6 1.433, H21 1.092, H22 1.091
O6: C5 1.433, C7 1.344
C7: O6 1.344, N8 1.269, C9 1.504
N8: C7 1.269, H23 1.014
C9: C7 1.504, C10 1.511, H24 1.092, H25 1.089
C10: C9 1.511, F11 1.388, H26 1.090, H27 1.088
F11: C10 1.388

Double bond: C7=N8

SMILES: CC(C)(C)COC(=N)CCF